Distorted molecules, calculated positions (Å), relaxed positions (Å), forces (eV/Å, ±0.009) and work on the way back, half of force times distance (eV). Atoms in the order of the SMILES, hydrogens last

FC(F)COCc1cccs1:

19
positions, relaxed positions, forces, work
F 3.10 1.29 -1.93 3.03 1.19 -1.98 -1.87 -2.51 -1.15 0.22
C 2.28 0.14 -2.21 2.30 0.05 -2.07 4.16 -1.04 10.65 0.83
F 3.00 -0.96 -2.33 3.17 -0.98 -2.21 3.40 -1.46 -1.90 0.19
C 1.55 -0.35 -0.88 1.50 -0.11 -0.80 3.34 11.94 1.15 1.40
O 0.71 -1.26 -0.99 0.63 -1.20 -1.00 -3.06 -4.34 -3.39 0.01
C -0.03 -1.61 0.05 -0.10 -1.54 0.17 0.08 4.22 5.53 0.48
C -1.07 -0.44 0.63 -1.02 -0.45 0.61 2.39 -2.64 1.45 0.06
C -1.08 0.07 1.93 -1.02 0.22 1.81 -5.29 2.27 -4.93 0.31
C -2.34 1.21 1.96 -2.04 1.21 1.89 7.03 -3.73 3.44 0.93
C -2.61 1.18 0.71 -2.79 1.27 0.76 -10.67 14.80 6.54 1.79
S -2.43 0.16 -0.27 -2.27 0.13 -0.41 3.75 -10.80 -10.82 1.22
H 1.69 0.11 -2.92 1.68 0.10 -2.96 -5.29 1.64 -7.18 0.16
H 0.96 0.98 -0.70 0.95 0.82 -0.62 0.93 -3.24 0.28 0.27
H 2.32 -0.36 -0.05 2.19 -0.29 0.03 -0.79 -0.41 -0.75 0.01
H 0.64 -1.83 0.95 0.58 -1.77 0.99 -0.70 0.34 -0.81 0.02
H -0.57 -2.43 -0.10 -0.65 -2.44 -0.10 -2.11 -3.35 -1.29 0.10
H -0.39 0.02 2.65 -0.31 0.01 2.59 2.59 -0.59 2.62 0.03
H -2.15 1.89 2.76 -2.20 1.84 2.75 -1.02 0.83 0.21 0.00
H -3.69 1.95 0.44 -3.62 1.93 0.54 3.13 -1.94 0.35 0.15

Sum of the work: 8.16 eV. Energy above the relaxed shape: 8.86 eV

C[Si](C)(C)/C=C/C=C\F:

22
positions, relaxed positions, forces, work
C -0.75 0.49 2.11 -0.95 0.69 2.02 -9.14 4.78 2.18 1.29
Si -0.30 -0.64 0.95 -0.31 -0.71 0.95 1.98 -6.22 -3.55 0.21
C -1.73 -1.61 0.15 -1.75 -1.54 0.10 7.04 -4.42 -0.45 -0.21
C 0.73 -2.05 1.96 0.63 -1.94 1.98 -2.37 6.98 4.19 0.54
C 0.83 -0.01 -0.43 0.86 -0.01 -0.34 -11.99 3.94 0.81 -0.14
C 0.59 0.87 -1.37 0.50 0.91 -1.26 -4.62 2.02 -1.03 0.19
C 1.47 1.45 -2.41 1.41 1.44 -2.25 -3.10 0.10 1.38 0.20
C 1.11 2.42 -3.27 1.09 2.35 -3.17 -3.27 -3.85 5.97 0.47
F -0.08 2.98 -3.19 -0.15 2.86 -3.25 -0.52 0.23 -0.23 0.01
H -1.72 0.35 2.95 -1.63 0.31 2.78 3.21 -0.15 -2.26 0.34
H -0.09 1.17 2.46 -0.13 1.21 2.51 2.39 1.87 1.57 0.03
H -1.55 1.48 1.41 -1.49 1.42 1.42 2.23 -2.75 1.44 0.16
H -1.36 -2.57 -0.72 -1.41 -2.36 -0.54 -0.83 2.67 3.15 0.58
H -2.38 -1.93 0.84 -2.45 -1.96 0.83 -2.18 -1.91 2.61 0.09
H -2.24 -1.09 -0.45 -2.29 -0.84 -0.53 -3.96 4.56 -4.79 0.86
H 1.64 -1.37 2.40 1.48 -1.47 2.48 -1.79 -2.43 -0.93 0.23
H -0.07 -2.23 2.87 -0.01 -2.38 2.75 2.25 0.26 -1.99 0.17
H 0.87 -2.90 1.46 1.02 -2.75 1.37 1.25 -3.34 -1.90 -0.07
H 1.65 -0.30 -0.38 1.89 -0.36 -0.37 14.15 -5.31 0.94 1.86
H -0.55 1.13 -1.32 -0.51 1.29 -1.28 2.26 0.35 -0.86 0.06
H 2.38 0.99 -2.30 2.43 1.08 -2.27 2.59 -0.48 -0.82 0.03
H 1.69 2.76 -3.92 1.75 2.75 -3.92 4.43 3.10 -5.45 0.12

Sum of the work: 7.01 eV. Energy above the relaxed shape: 7.24 eV